# Calculated conformers (gas phase, atoms numbered as in the SMILES, hydrogens last, ±0.004 eV)

## CC(C)(C)[C@@H]1O[C@H]1B(O)O

conformer	shape	ΔE (eV)
1	C1-C2-C5-O6 168°; O6-C7-B8-O9 -174°; C7-B8-O9-H22 -180°; C7-B8-O10-H23 -5°; hydrogen bond O10-H···O6 2.23 Å	0.000
2	C1-C2-C5-O6 168°; O6-C7-B8-O9 -176°; C7-B8-O9-H22 1°; C7-B8-O10-H23 -5°; hydrogen bond O10-H···O6 2.22 Å	0.105

## OCC/C=C/P

conformer	shape	ΔE (eV)
1	H7-O1-C2-C3 52°; O1-C2-C3-C4 -64°; C2-C3-C4-C5 108°; C4-C5-P6-H14 20°	0.000
2	H7-O1-C2-C3 51°; O1-C2-C3-C4 -64°; C2-C3-C4-C5 105°; C4-C5-P6-H14 -18°	0.001
3	H7-O1-C2-C3 -177°; O1-C2-C3-C4 64°; C2-C3-C4-C5 120°; C4-C5-P6-H14 -113°	0.049
4	H7-O1-C2-C3 -177°; O1-C2-C3-C4 64°; C2-C3-C4-C5 123°; C4-C5-P6-H14 113°	0.050
5	H7-O1-C2-C3 178°; O1-C2-C3-C4 176°; C2-C3-C4-C5 113°; C4-C5-P6-H14 -18°	0.057

## N#Cc1ccc(CC(=O)O/N=C/CN)cc1

conformer	shape	ΔE (eV)
1	C5-C6-C7-C8 134°; C6-C7-C8-O9 108°; C7-C8-O10-N11 0°; C8-O10-N11-C12 174°; N11-C12-C13-N14 2°	0.000
2	C5-C6-C7-C8 114°; C6-C7-C8-O9 86°; C7-C8-O10-N11 177°; C8-O10-N11-C12 -179°; N11-C12-C13-N14 0°	0.000
3	C5-C6-C7-C8 -64°; C6-C7-C8-O9 83°; C7-C8-O10-N11 174°; C8-O10-N11-C12 174°; N11-C12-C13-N14 -1°	0.002
4	C5-C6-C7-C8 113°; C6-C7-C8-O9 47°; C7-C8-O10-N11 -176°; C8-O10-N11-C12 -172°; N11-C12-C13-N14 0°	0.012
5	C5-C6-C7-C8 -113°; C6-C7-C8-O9 -18°; C7-C8-O10-N11 178°; C8-O10-N11-C12 -177°; N11-C12-C13-N14 2°	0.015